**Electron affinities of radicals, computed (gas phase, 298.15 K, ±0.019 eV)**

radical,anion,electron affinity (eV)
[CH2]C(=O)OCCS,[CH2-]C(=O)OCCS,1.996
CC(=O)OCC[S],CC(=O)OCC[S-],2.278
[O]CCC(F)Cl,[O-]CCC(F)Cl,2.340